## Conformers (calculated, isolated molecules, atoms numbered as in the SMILES, hydrogens last, machine-learned potential, ±0.4 kJ/mol)

### COC(=O)c1cccc2cc(C(F)(F)F)[nH]c12

{"conformer": "1", "shape": "C1-O2-C3-O4 0°; O2-C3-C5-C6 -1°; C10-C11-C12-F13 -2°; hydrogen bond N16-H···O4 2.15 Å", "relative_energy_kj_per_mol": 0.0}
{"conformer": "2", "shape": "C1-O2-C3-O4 0°; O2-C3-C5-C6 0°; C10-C11-C12-F13 -63°; hydrogen bond N16-H···O4 2.16 Å", "relative_energy_kj_per_mol": 3.1}
{"conformer": "3", "shape": "C1-O2-C3-O4 0°; O2-C3-C5-C6 -180°; C10-C11-C12-F13 -111°", "relative_energy_kj_per_mol": 7.8}

### COC(=O)c1cccc2cc(C=O)[nH]c12

{"conformer": "1", "shape": "C1-O2-C3-O4 0°; O2-C3-C5-C6 0°; C10-C11-C12-O13 180°; hydrogen bond N14-H···O4 2.20 Å", "relative_energy_kj_per_mol": 0.0}
{"conformer": "2", "shape": "C1-O2-C3-O4 0°; O2-C3-C5-C6 179°; C10-C11-C12-O13 180°", "relative_energy_kj_per_mol": 5.0}
{"conformer": "3", "shape": "C1-O2-C3-O4 0°; O2-C3-C5-C6 0°; C10-C11-C12-O13 0°; hydrogen bond N14-H···O4 2.15 Å", "relative_energy_kj_per_mol": 11.7}

### COC(=O)c1cccc2cc(CO)[nH]c12

{"conformer": "1", "shape": "C1-O2-C3-O4 0°; O2-C3-C5-C6 0°; C10-C11-C12-O13 -123°; C11-C12-O13-H25 55°; hydrogen bond N14-H···O4 2.18 Å", "relative_energy_kj_per_mol": 0.0}
{"conformer": "2", "shape": "C1-O2-C3-O4 0°; O2-C3-C5-C6 0°; C10-C11-C12-O13 -20°; C11-C12-O13-H25 -54°; hydrogen bond N14-H···O4 2.16 Å", "relative_energy_kj_per_mol": 5.8}
{"conformer": "3", "shape": "C1-O2-C3-O4 0°; O2-C3-C5-C6 -179°; C10-C11-C12-O13 130°; C11-C12-O13-H25 -59°", "relative_energy_kj_per_mol": 6.8}
{"conformer": "4", "shape": "C1-O2-C3-O4 0°; O2-C3-C5-C6 0°; C10-C11-C12-O13 97°; C11-C12-O13-H25 50°; hydrogen bond N14-H···O4 2.15 Å", "relative_energy_kj_per_mol": 7.4}

### COC(=O)c1cccc2cc(F)[nH]c12

{"conformer": "1", "shape": "C1-O2-C3-O4 0°; O2-C3-C5-C6 0°; hydrogen bond N13-H···O4 2.16 Å", "relative_energy_kj_per_mol": 0.0}
{"conformer": "2", "shape": "C1-O2-C3-O4 0°; O2-C3-C5-C6 -180°", "relative_energy_kj_per_mol": 8.7}

### COC(=O)c1cccc2cc(N(C)C)[nH]c12

{"conformer": "1", "shape": "C1-O2-C3-O4 0°; O2-C3-C5-C6 1°; C10-C11-N12-C13 -138°; hydrogen bond N15-H···O4 2.14 Å", "relative_energy_kj_per_mol": 0.0}
{"conformer": "2", "shape": "C1-O2-C3-O4 0°; O2-C3-C5-C6 176°; C10-C11-N12-C13 1°", "relative_energy_kj_per_mol": 9.5}

### COC(=O)c1cccc2cc([N+](=O)[O-])[nH]c12

{"conformer": "1", "shape": "C1-O2-C3-O4 0°; O2-C3-C5-C6 0°; C10-C11-N12-O13 0°; hydrogen bond N15-H···O4 2.19 Å", "relative_energy_kj_per_mol": 0.0}
{"conformer": "2", "shape": "C1-O2-C3-O4 0°; O2-C3-C5-C6 -180°; C10-C11-N12-O13 0°", "relative_energy_kj_per_mol": 6.0}